Effects of one substituent, computed (gas phase)

Length of the C:N bond

substituent  molecule            length of the C:N bond (Å)
hydroxy      OCc1cc(O)no1        1.305
chloro       OCc1cc(Cl)no1       1.306
acetoxy      CC(=O)Oc1cc(CO)on1  1.306
aminomethyl  NCc1cc(CO)on1       1.308
amino        Nc1cc(CO)on1        1.310
acetamido    CC(=O)Nc1cc(CO)on1  1.311
carboxy      O=C(O)c1cc(CO)on1   1.311
vinyl        C=Cc1cc(CO)on1      1.313

substituent     molecule                 length of the C:N bond (Å)
trimethylsilyl  COc1cc([Si](C)(C)C)on1   1.308
methyl          COc1cc(C)on1             1.308
isopropyl       COc1cc(C(C)C)on1         1.308
aminomethyl     COc1cc(CN)on1            1.309
dimethylamino   COc1cc(N(C)C)on1         1.309
H               COc1ccon1                1.309
ethynyl         C#Cc1cc(OC)no1           1.310
nitro           COc1cc([N+](=O)[O-])on1  1.314

Length of the N:N bond

substituent    molecule              length of the N:N bond (Å)
acetyl         COc1cc(C(C)=O)[nH]n1  1.344
H              COc1cc[nH]n1          1.355
hydroxymethyl  COc1cc(CO)[nH]n1      1.356
isopropyl      COc1cc(C(C)C)[nH]n1   1.357
ethyl          CCc1cc(OC)n[nH]1      1.358
methylthio     COc1cc(SC)[nH]n1      1.358
cyclopropyl    COc1cc(C2CC2)[nH]n1   1.359
dimethylamino  COc1cc(N(C)C)[nH]n1   1.370